# Heats of reaction, calculated (gas phase, 298.15 K, ±2 to 5 kJ/mol)

reaction	type	ΔH (kJ/mol)	ΔG (kJ/mol)
CS(=O)(=O)C1CC(O)CO1 -> CS(=O)(=O)C1CC=CO1 + O (water)	loss of water	48	-2
CS(=O)(=O)C1CC(O)CO1 -> CS(=O)(=O)C1CC(=O)CO1 + [H][H] (hydrogen)	loss of hydrogen from the alcohol	77	38
CS(=O)(=O)C1CC(O)CO1 -> CS(=O)(=O)C1C=CCO1 + O (water)	loss of water	54	4
CS(=O)(=O)C1CC(O)CO1 + ClCl (chlorine) -> CS(=O)(=O)C1OCC(O)C1Cl + Cl (hydrogen chloride)	chlorination of a saturated carbon	-114	-111
CN(C)CC(CCC(N)=O)C(C)(C)C + O (water) -> CN(C)CC(CCC(=O)O)C(C)(C)C + N (ammonia)	hydrolysis of the C(=O)-N bond	13	9
CN(C)CC(CCC(N)=O)C(C)(C)C + ClCl (chlorine) -> CN(C)CC(CCC(N)=O)C(C)(C)CCl + Cl (hydrogen chloride)	chlorination of a saturated carbon	-112	-110
CN(C)CC(CCC(N)=O)C(C)(C)C + C (methane) -> CC(C)(C)CCCC(N)=O + CCN(C)C	exchange of groups with methane	14	-5
CN(C)CC(CCC(N)=O)C(C)(C)C + ClCl (chlorine) -> CN(C)CC(C(Cl)CC(N)=O)C(C)(C)C + Cl (hydrogen chloride)	chlorination of a saturated carbon	-116	-117
C=CC(C)CC(C=C)C(N)=O + ClCl (chlorine) -> C=CC(C)C(Cl)C(C=C)C(N)=O + Cl (hydrogen chloride)	chlorination of a saturated carbon	-121	-115
C=CC(C)CC(C=C)C(N)=O + O (water) -> C=CC(CC(C)CCO)C(N)=O	addition of water to the C=C bond	-37	18
C=CC(C)CC(C=C)C(N)=O + C (methane) -> C=CC(C)CC + C=CCC(N)=O	exchange of groups with methane	25	15
C=CC(C)CC(C=C)C(N)=O + BrBr (bromine) -> C=CC(CC(C)C(Br)CBr)C(N)=O	addition of bromine to the C=C bond	-121	-67
C#Cc1cccc(Cc2ccccc2)n1 + O[N+](=O)[O-] (nitric acid) -> C#Cc1ccc([N+](=O)[O-])c(Cc2ccccc2)n1 + O (water)	nitration of the aromatic ring with nitric acid	-109	-102
C#Cc1cccc(Cc2ccccc2)n1 + ClCl (chlorine) -> C#Cc1cccc(Cc2cccc(Cl)c2)n1 + Cl (hydrogen chloride)	chlorination of the aromatic ring	-124	-121
C#Cc1cccc(Cc2ccccc2)n1 + ClCl (chlorine) -> C#Cc1cccc(Cc2ccccc2Cl)n1 + Cl (hydrogen chloride)	chlorination of the aromatic ring	-126	-122
CNc1ccc(CNCCC2CCC(C(C)(C)C)C2)cc1 + ClCl (chlorine) -> CNc1ccc(CNCCC2CC(C(C)(C)C)CC2Cl)cc1 + Cl (hydrogen chloride)	chlorination of a saturated carbon	-125	-123
CNc1ccc(CNCCC2CCC(C(C)(C)C)C2)cc1 + ClCl (chlorine) -> CNc1ccc(CNCCC2CCC(C(C)(C)C)C2Cl)cc1 + Cl (hydrogen chloride)	chlorination of a saturated carbon	-128	-124
CNc1ccc(CNCCC2CCC(C(C)(C)C)C2)cc1 + O[N+](=O)[O-] (nitric acid) -> CNc1ccc(CNCCC2CCC(C(C)(C)C)C2)c([N+](=O)[O-])c1 + O (water)	nitration of the aromatic ring with nitric acid	-114	-105
CNc1ccc(CNCCC2CCC(C(C)(C)C)C2)cc1 + ClCl (chlorine) -> CNc1ccc(CNCCC2CCC(C(C)(C)C)C2)c(Cl)c1 + Cl (hydrogen chloride)	chlorination of the aromatic ring	-125	-119
NCc1cccc(C(=O)O)c1C=O + ClCl (chlorine) -> NCc1cc(Cl)cc(C(=O)O)c1C=O + Cl (hydrogen chloride)	chlorination of the aromatic ring	-120	-118
NCc1cccc(C(=O)O)c1C=O -> NCc1ccccc1C=O + O=C=O (carbon dioxide)	loss of carbon dioxide	-38	-83
NCc1cccc(C(=O)O)c1C=O + NO (hydroxylamine) -> NCc1cccc(C(=O)O)c1C=NO + O (water)	oxime formation	-49	-44
NCc1cccc(C(=O)O)c1C=O + CO (methanol) -> COC(=O)c1cccc(CN)c1C=O + O (water)	esterification with methanol	-21	-16
CC(=N)c1ccccc1 + O[N+](=O)[O-] (nitric acid) -> CC(=N)c1ccc([N+](=O)[O-])cc1 + O (water)	nitration of the aromatic ring with nitric acid	-127	-122
CC(=N)c1ccccc1 + ClCl (chlorine) -> N=C(CCl)c1ccccc1 + Cl (hydrogen chloride)	chlorination of a saturated carbon	-111	-108
CC(=N)c1ccccc1 + ClCl (chlorine) -> CC(=N)c1cccc(Cl)c1 + Cl (hydrogen chloride)	chlorination of the aromatic ring	-118	-116
CC(=N)c1ccccc1 + ClCl (chlorine) -> CC(=N)c1ccccc1Cl + Cl (hydrogen chloride)	chlorination of the aromatic ring	-109	-108
NS(=O)(=O)CC1CCC1 + C (methane) -> CC1CCC1 (methylcyclobutane) + CS(N)(=O)=O	exchange of groups with methane	15	6
NS(=O)(=O)CC1CCC1 + [H][H] (hydrogen) -> CCC(C)CS(N)(=O)=O	opening of the four-membered ring with hydrogen	-143	-113
NS(=O)(=O)CC1CCC1 + [H][H] (hydrogen) -> CCCCCS(N)(=O)=O	opening of the four-membered ring with hydrogen	-142	-114
NS(=O)(=O)CC1CCC1 + ClCl (chlorine) -> NS(=O)(=O)C(Cl)C1CCC1 + Cl (hydrogen chloride)	chlorination of a saturated carbon	-111	-108
C=Cc1ccc2ccc(C(C)=O)cc2n1 + O (water) -> CC(=O)c1ccc2ccc(C(C)O)nc2c1	addition of water to the C=C bond	-51	-2
C=Cc1ccc2ccc(C(C)=O)cc2n1 + Cl (hydrogen chloride) -> CC(=O)c1ccc2ccc(CCCl)nc2c1	addition of hydrogen chloride to the C=C bond	-56	-10
C=Cc1ccc2ccc(C(C)=O)cc2n1 + O (water) -> CC(=O)c1ccc2ccc(CCO)nc2c1	addition of water to the C=C bond	-40	9
C=Cc1ccc2ccc(C(C)=O)cc2n1 + C=CC=C (1,3-butadiene) -> CC(=O)c1ccc2ccc(C3CC=CCC3)nc2c1	Diels-Alder reaction with 1,3-butadiene	-160	-98
Cc1ccc(C(C)C)s1 + ClCl (chlorine) -> Cc1cc(Cl)c(C(C)C)s1 + Cl (hydrogen chloride)	chlorination of the aromatic ring	-121	-119
Cc1ccc(C(C)C)s1 + ClCl (chlorine) -> Cc1sc(C(C)C)cc1Cl + Cl (hydrogen chloride)	chlorination of the aromatic ring	-121	-120
Cc1ccc(C(C)C)s1 + C (methane) -> CC (ethane) + CCc1ccc(C)s1	exchange of groups with methane	18	13
Cc1ccc(C(C)C)s1 + O[N+](=O)[O-] (nitric acid) -> Cc1cc([N+](=O)[O-])c(C(C)C)s1 + O (water)	nitration of the aromatic ring with nitric acid	-125	-117
COCCS(N)(=O)=O + C (methane) -> CCOC + CS(N)(=O)=O	exchange of groups with methane	14	3
COCCS(N)(=O)=O + C (methane) -> CCS(N)(=O)=O + COC (dimethyl ether)	exchange of groups with methane	23	14
COCCS(N)(=O)=O + ClCl (chlorine) -> COC(Cl)CS(N)(=O)=O + Cl (hydrogen chloride)	chlorination of a saturated carbon	-136	-134
COCCS(N)(=O)=O + ClCl (chlorine) -> NS(=O)(=O)CCOCCl + Cl (hydrogen chloride)	chlorination of a saturated carbon	-126	-126
C=CCN1CCCO1 + Cl (hydrogen chloride) -> ClCCCN1CCCO1	addition of hydrogen chloride to the C=C bond	-66	-21
C=CCN1CCCO1 + C (methane) -> C=C (ethylene) + CCN1CCCO1	exchange of groups with methane	18	14
C=CCN1CCCO1 + Br (hydrogen bromide) -> CC(Br)CN1CCCO1	addition of hydrogen bromide to the C=C bond	-86	-41
C=CCN1CCCO1 + O (water) -> OCCCN1CCCO1	addition of water to the C=C bond	-48	2